**Proton affinities, computed (gas phase, 298.15 K, ±0.6 kcal/mol)**

**CC(=O)CC(O)c1ccc([N+](=O)[O-])cc1**

ion formed,atom,proton affinity (kcal/mol)
CC(=[OH+])CC(O)c1ccc([N+](=O)[O-])cc1,O,202.5

**CC(=O)CC(O)c1ccco1**

ion formed,atom,proton affinity (kcal/mol)
CC(=[OH+])CC(O)c1ccco1,O,211.0

**CC(=O)CCC(=O)CC(O)S(C)(=O)=O**

ion formed,atom,proton affinity (kcal/mol)
CC(=O)CCC(=[OH+])CC(O)S(C)(=O)=O,O,212.3
CC(=[OH+])CCC(=O)CC(O)S(C)(=O)=O,O,211.8
CC(=O)CCC(=O)CC(O)S(C)(=O)=[OH+],O,208.1

**CC(=O)NC(O)CC(=O)CC(C)(C)C**

ion formed,atom,proton affinity (kcal/mol)
CC(=[OH+])NC(O)CC(=O)CC(C)(C)C,O,218.5
CC(=O)NC(O)CC(=[OH+])CC(C)(C)C,O,209.2